**Conformers, calculated (isolated molecules, atoms numbered as in the SMILES, hydrogens last, machine-learned potential, ±0.4 kJ/mol)**

**O=C=C(CF)Cc1ccc([N+](=O)[O-])cc1**

conformer	shape	ΔE (kJ/mol)
1	C2-C3-C4-F5 110°; C2-C3-C6-C7 123°; C3-C6-C7-C8 -72°; C9-C10-N11-O12 1°	0.00
2	C2-C3-C4-F5 -112°; C2-C3-C6-C7 -124°; C3-C6-C7-C8 -101°; C9-C10-N11-O12 -180°	0.03
3	C2-C3-C4-F5 107°; C2-C3-C6-C7 2°; C3-C6-C7-C8 86°; C9-C10-N11-O12 -179°	2.08
4	C2-C3-C4-F5 -107°; C2-C3-C6-C7 62°; C3-C6-C7-C8 55°; C9-C10-N11-O12 -2°	5.43

**O=C=C(CF)c1ccccc1**

conformer	shape	ΔE (kJ/mol)
1	C2-C3-C4-F5 -103°; C2-C3-C6-C7 -18°	0.00
2	C2-C3-C4-F5 1°; C2-C3-C6-C7 -2°	11.92